## Bond lengths and angles, computed (gas phase, atoms numbered as in the SMILES, hydrogens last)

### CP(C)COC(=O)/C=C/S(C)(=O)=O

| bond | length (Å) |
| --- | --- |
| C1-P2 | 1.834 |
| P2-C3 | 1.834 |
| P2-C4 | 1.839 |
| C4-O5 | 1.444 |
| O5-C6 | 1.339 |
| C6=O7 | 1.204 |
| C6-C8 | 1.487 |
| C8=C9 | 1.330 |
| C9-S10 | 1.759 |
| S10-C11 | 1.764 |
| S10=O12 | 1.432 |
| S10=O13 | 1.432 |
| C1-H14 | 1.089 |
| C1-H15 | 1.089 |
| C1-H16 | 1.089 |
| C3-H17 | 1.089 |
| C3-H18 | 1.089 |
| C3-H19 | 1.089 |
| C4-H20 | 1.090 |
| C4-H21 | 1.090 |
| C8-H22 | 1.081 |
| C9-H23 | 1.082 |
| C11-H24 | 1.086 |
| C11-H25 | 1.088 |
| C11-H26 | 1.086 |

| angle | value (degrees) |
| --- | --- |
| C1-P2-C3 | 100.0 |
| C1-P2-C4 | 99.5 |
| C3-P2-C4 | 99.6 |
| P2-C4-O5 | 111.7 |
| C4-O5-C6 | 115.1 |
| O5-C6-O7 | 124.8 |
| O5-C6-C8 | 110.4 |
| O7-C6-C8 | 124.9 |
| C6-C8-C9 | 119.7 |
| C8-C9-S10 | 120.2 |
| C9-S10-C11 | 102.9 |
| C9-S10-O12 | 108.4 |
| C9-S10-O13 | 107.2 |
| C11-S10-O12 | 108.4 |

### CP(C)COC(=O)/C=C\S(C)(=O)=O

| bond | length (Å) |
| --- | --- |
| C1-P2 | 1.835 |
| P2-C3 | 1.832 |
| P2-C4 | 1.838 |
| C4-O5 | 1.449 |
| O5-C6 | 1.329 |
| C6=O7 | 1.205 |
| C6-C8 | 1.496 |
| C8=C9 | 1.330 |
| C9-S10 | 1.768 |
| S10-C11 | 1.762 |
| S10=O12 | 1.435 |
| S10=O13 | 1.432 |
| C1-H14 | 1.089 |
| C1-H15 | 1.089 |
| C1-H16 | 1.089 |
| C3-H17 | 1.089 |
| C3-H18 | 1.090 |
| C3-H19 | 1.089 |
| C4-H20 | 1.089 |
| C4-H21 | 1.090 |
| C8-H22 | 1.083 |
| C9-H23 | 1.081 |
| C11-H24 | 1.088 |
| C11-H25 | 1.086 |
| C11-H26 | 1.087 |

| angle | value (degrees) |
| --- | --- |
| C1-P2-C3 | 100.1 |
| C1-P2-C4 | 99.8 |
| C3-P2-C4 | 99.3 |
| P2-C4-O5 | 111.6 |
| C4-O5-C6 | 115.5 |
| O5-C6-O7 | 125.8 |
| O5-C6-C8 | 111.0 |
| O7-C6-C8 | 123.2 |
| C6-C8-C9 | 123.6 |
| C8-C9-S10 | 122.3 |
| C9-S10-C11 | 103.8 |
| C9-S10-O12 | 107.9 |
| C9-S10-O13 | 106.5 |
| C11-S10-O12 | 108.0 |

### CP(C)COC(=O)/C=C/[N+](=O)[O-]

| bond | length (Å) |
| --- | --- |
| C1-P2 | 1.834 |
| P2-C3 | 1.833 |
| P2-C4 | 1.845 |
| C4-O5 | 1.446 |
| O5-C6 | 1.338 |
| C6=O7 | 1.205 |
| C6-C8 | 1.485 |
| C8=C9 | 1.327 |
| C9-N10 | 1.457 |
| N10=O11 | 1.221 |
| N10-O12 | 1.224 |
| C1-H13 | 1.089 |
| C1-H14 | 1.089 |
| C1-H15 | 1.089 |
| C3-H16 | 1.088 |
| C3-H17 | 1.089 |
| C3-H18 | 1.091 |
| C4-H19 | 1.088 |
| C4-H20 | 1.088 |
| C8-H21 | 1.079 |
| C9-H22 | 1.077 |

| angle | value (degrees) |
| --- | --- |
| C1-P2-C3 | 99.8 |
| C1-P2-C4 | 99.4 |
| C3-P2-C4 | 100.3 |
| P2-C4-O5 | 114.4 |
| C4-O5-C6 | 116.3 |
| O5-C6-O7 | 125.5 |
| O5-C6-C8 | 109.9 |
| O7-C6-C8 | 124.5 |
| C6-C8-C9 | 118.8 |
| C8-C9-N10 | 120.6 |
| C9-N10-O11 | 118.9 |
| C9-N10-O12 | 115.6 |
| O11-N10-O12 | 125.6 |

### CP(C)COC(=O)/C=C\c1ccc([N+](=O)[O-])cc1

| bond | length (Å) |
| --- | --- |
| C1-P2 | 1.835 |
| P2-C3 | 1.835 |
| P2-C4 | 1.840 |
| C4-O5 | 1.442 |
| O5-C6 | 1.342 |
| C6=O7 | 1.205 |
| C6-C8 | 1.486 |
| C8=C9 | 1.338 |
| C9-C10 | 1.472 |
| C10:C11 | 1.397 |
| C11:C12 | 1.388 |
| C12:C13 | 1.386 |
| C13-N14 | 1.468 |
| N14=O15 | 1.222 |
| N14-O16 | 1.222 |
| C13:C17 | 1.386 |
| C17:C18 | 1.386 |
| C18:C10 | 1.398 |
| C1-H19 | 1.089 |
| C1-H20 | 1.089 |
| C1-H21 | 1.089 |
| C3-H22 | 1.090 |
| C3-H23 | 1.090 |
| C3-H24 | 1.090 |
| C4-H25 | 1.090 |
| C4-H26 | 1.091 |
| C8-H27 | 1.081 |
| C9-H28 | 1.084 |
| C11-H29 | 1.081 |
| C12-H30 | 1.078 |
| C17-H31 | 1.079 |
| C18-H32 | 1.082 |

| angle | value (degrees) |
| --- | --- |
| C1-P2-C3 | 99.8 |
| C1-P2-C4 | 99.2 |
| C3-P2-C4 | 99.9 |
| P2-C4-O5 | 111.4 |
| C4-O5-C6 | 115.4 |
| O5-C6-O7 | 124.3 |
| O5-C6-C8 | 112.2 |
| O7-C6-C8 | 123.5 |
| C6-C8-C9 | 125.8 |
| C8-C9-C10 | 126.4 |
| C9-C10-C11 | 119.7 |
| C9-C10-C18 | 121.2 |
| C11-C10-C18 | 119.1 |
| C10-C11-C12 | 120.8 |

### CP(C)COC(=O)/C=C/c1ccncc1

| bond | length (Å) |
| --- | --- |
| C1-P2 | 1.835 |
| P2-C3 | 1.833 |
| P2-C4 | 1.846 |
| C4-O5 | 1.441 |
| O5-C6 | 1.346 |
| C6=O7 | 1.206 |
| C6-C8 | 1.478 |
| C8=C9 | 1.338 |
| C9-C10 | 1.463 |
| C10:C11 | 1.394 |
| C11:C12 | 1.390 |
| C12:N13 | 1.334 |
| N13:C14 | 1.338 |
| C14:C15 | 1.386 |
| C15:C10 | 1.397 |
| C1-H16 | 1.089 |
| C1-H17 | 1.089 |
| C1-H18 | 1.090 |
| C3-H19 | 1.091 |
| C3-H20 | 1.088 |
| C3-H21 | 1.090 |
| C4-H22 | 1.088 |
| C4-H23 | 1.088 |
| C8-H24 | 1.080 |
| C9-H25 | 1.084 |
| C11-H26 | 1.081 |
| C12-H27 | 1.082 |
| C14-H28 | 1.082 |
| C15-H29 | 1.080 |

| angle | value (degrees) |
| --- | --- |
| C1-P2-C3 | 99.5 |
| C1-P2-C4 | 99.2 |
| C3-P2-C4 | 100.4 |
| P2-C4-O5 | 114.5 |
| C4-O5-C6 | 116.2 |
| O5-C6-O7 | 124.5 |
| O5-C6-C8 | 110.1 |
| O7-C6-C8 | 125.4 |
| C6-C8-C9 | 119.7 |
| C8-C9-C10 | 126.1 |
| C9-C10-C11 | 119.4 |
| C9-C10-C15 | 123.6 |
| C11-C10-C15 | 117.0 |
| C10-C11-C12 | 119.4 |

### CS(=O)(=O)/C=C/C(=O)OCBr

| bond | length (Å) |
| --- | --- |
| C1-S2 | 1.763 |
| S2=O3 | 1.431 |
| S2=O4 | 1.431 |
| S2-C5 | 1.761 |
| C5=C6 | 1.330 |
| C6-C7 | 1.482 |
| C7=O8 | 1.200 |
| C7-O9 | 1.356 |
| O9-C10 | 1.404 |
| C10-Br11 | 1.938 |
| C1-H12 | 1.088 |
| C1-H13 | 1.086 |
| C1-H14 | 1.087 |
| C5-H15 | 1.082 |
| C6-H16 | 1.081 |
| C10-H17 | 1.080 |
| C10-H18 | 1.083 |

| angle | value (degrees) |
| --- | --- |
| C1-S2-O3 | 108.4 |
| C1-S2-O4 | 108.2 |
| C1-S2-C5 | 102.9 |
| O3-S2-O4 | 120.8 |
| O3-S2-C5 | 108.2 |
| O4-S2-C5 | 106.9 |
| S2-C5-C6 | 120.1 |
| C5-C6-C7 | 119.5 |
| C6-C7-O8 | 125.8 |
| C6-C7-O9 | 110.1 |
| O8-C7-O9 | 124.1 |
| C7-O9-C10 | 115.3 |
| O9-C10-Br11 | 111.3 |